**Conformers (computed, isolated molecules, atoms numbered as in the SMILES, hydrogens last, from a machine-learned potential, ±0.4 kJ/mol)**

COc1cncc(Cc2ccccc2)c1

conformer,shape,relative energy (kJ/mol)
1,C1-O2-C3-C4 177°; C6-C7-C8-C9 -128°; C7-C8-C9-C10 63°,0.0
2,C1-O2-C3-C4 -1°; C6-C7-C8-C9 -121°; C7-C8-C9-C10 63°,2.0
3,C1-O2-C3-C4 0°; C6-C7-C8-C9 180°; C7-C8-C9-C10 -89°,2.4
4,C1-O2-C3-C4 -2°; C6-C7-C8-C9 -64°; C7-C8-C9-C10 -65°,3.2

N#C[C@](N)(COC(F)(F)F)c1ccc(N)cc1

conformer,shape,relative energy (kJ/mol)
1,C2-C3-N4-H18 60°; C2-C3-C5-O6 62°; C3-C5-O6-C7 175°; C5-O6-C7-F8 -61°; C2-C3-C11-C12 -162°,0.0
2,C2-C3-N4-H18 -47°; C2-C3-C5-O6 -58°; C3-C5-O6-C7 -176°; C5-O6-C7-F8 61°; C2-C3-C11-C12 -164°,6.9
3,C2-C3-N4-H18 67°; C2-C3-C5-O6 -178°; C3-C5-O6-C7 176°; C5-O6-C7-F8 179°; C2-C3-C11-C12 -161°,12.0
4,C2-C3-N4-H18 -50°; C2-C3-C5-O6 176°; C3-C5-O6-C7 175°; C5-O6-C7-F8 -61°; C2-C3-C11-C12 58°,16.8

O=[N+]([O-])N1CCC(c2ccccc2)CC1

conformer,shape,relative energy (kJ/mol)
1,O1-N2-N4-C5 -26°; C6-C7-C8-C9 -62°,0.0
2,O1-N2-N4-C5 24°; C6-C7-C8-C9 -61°,1.5
3,O1-N2-N4-C5 18°; C6-C7-C8-C9 -117°,22.6
4,O1-N2-N4-C5 13°; C6-C7-C8-C9 112°,23.3

CC(=O)Oc1ccc2ccc(C3CC3)nc2c1

conformer,shape,relative energy (kJ/mol)
1,C1-C2-O4-C5 179°; C2-O4-C5-C6 -62°; C10-C11-C12-C13 145°,0.0
2,C1-C2-O4-C5 178°; C2-O4-C5-C6 -63°; C10-C11-C12-C13 145°,0.1
3,C1-C2-O4-C5 179°; C2-O4-C5-C6 62°; C10-C11-C12-C13 34°,6.3

C#C[C@]12[C@H](CC[C@H]1/C=N\c1nnc[nH]1)C[C@@H]2NC(=O)c1nnc[nH]1

conformer,shape,relative energy (kJ/mol)
1,C6-C7-C8-N9 -25°; C8-N9-C10-N11 -53°; C15-C16-N17-C18 163°; C16-N17-C18-O19 -10°; N17-C18-C20-N21 -1°; hydrogen bond N14-H···N22 2.21 Å,0.0
2,C6-C7-C8-N9 -22°; C8-N9-C10-N11 -58°; C15-C16-N17-C18 163°; C16-N17-C18-O19 -8°; N17-C18-C20-N21 -3°; hydrogen bond N14-H···N21 2.29 Å,0.3
3,C6-C7-C8-N9 -170°; C8-N9-C10-N11 68°; C15-C16-N17-C18 169°; C16-N17-C18-O19 -5°; N17-C18-C20-N21 -1°; hydrogen bond N14-H···O19 2.04 Å,3.8
4,C6-C7-C8-N9 19°; C8-N9-C10-N11 28°; C15-C16-N17-C18 155°; C16-N17-C18-O19 -6°; N17-C18-C20-N21 -4°; hydrogen bond N17-H···N11 1.97 Å,12.0
5,C6-C7-C8-N9 -75°; C8-N9-C10-N11 3°; C15-C16-N17-C18 158°; C16-N17-C18-O19 7°; N17-C18-C20-N21 2°,18.1

C#C[C@]12[C@H](CC[C@@H]1/C=N/c1nnc[nH]1)C[C@@H]2NC(=O)c1nnc[nH]1

conformer,shape,relative energy (kJ/mol)
1,C6-C7-C8-N9 145°; C8-N9-C10-N11 30°; C15-C16-N17-C18 -27°; C16-N17-C18-O19 16°; N17-C18-C20-N21 6°; hydrogen bond N14-H···N22 2.29 Å,0.0
2,C6-C7-C8-N9 81°; C8-N9-C10-N11 -55°; C15-C16-N17-C18 -154°; C16-N17-C18-O19 -5°; N17-C18-C20-N21 19°; hydrogen bond N24-H···N11 2.00 Å,2.6
3,C6-C7-C8-N9 155°; C8-N9-C10-N11 31°; C15-C16-N17-C18 127°; C16-N17-C18-O19 158°; N17-C18-C20-N21 -5°; hydrogen bond N14-H···O19 2.03 Å; hydrogen bond N17-H···N9 1.97 Å,12.1
4,C6-C7-C8-N9 -81°; C8-N9-C10-N11 -21°; C15-C16-N17-C18 172°; C16-N17-C18-O19 1°; N17-C18-C20-N21 -1°,22.8